## Conformers of CN(C)C[C@@H](CC=O)[Si](C)(C)C, calculated (isolated molecules, atoms numbered as in the SMILES, hydrogens last, from a machine-learned potential, ±0.4 kJ/mol)

conformer	shape	relative energy (kJ/mol)
1	C1-N2-C4-C5 -161°; N2-C4-C5-C6 52°; C4-C5-C6-C7 -72°; C5-C6-C7-O8 -56°; C4-C5-Si9-C10 -70°	0.00
2	C1-N2-C4-C5 -156°; N2-C4-C5-C6 62°; C4-C5-C6-C7 -61°; C5-C6-C7-O8 139°; C4-C5-Si9-C10 -58°	3.90
3	C1-N2-C4-C5 -71°; N2-C4-C5-C6 -177°; C4-C5-C6-C7 -72°; C5-C6-C7-O8 -9°; C4-C5-Si9-C10 -159°	4.07
4	C1-N2-C4-C5 166°; N2-C4-C5-C6 -174°; C4-C5-C6-C7 -60°; C5-C6-C7-O8 -90°; C4-C5-Si9-C10 82°	10.40
5	C1-N2-C4-C5 164°; N2-C4-C5-C6 -33°; C4-C5-C6-C7 -54°; C5-C6-C7-O8 -25°; C4-C5-Si9-C10 -81°	16.92